# Conformers, calculated (gas phase, atoms numbered as in the SMILES, hydrogens last, from a machine-learned potential, ±0.1 kcal/mol)

## N#Cc1c(Cl)c(C#C[N+](=O)[O-])c(C(=O)O)c(Cl)c1/C(=N\O)C(F)F

conformer,shape,relative energy (kcal/mol)
1,C6-C12-C13-O14 -93°; C12-C13-O15-H25 -178°; C16-C18-C19-N20 90°; C19-N20-O21-H26 179°; C18-C19-C22-F23 64°,0.00
2,C6-C12-C13-O14 96°; C12-C13-O15-H25 180°; C16-C18-C19-N20 88°; C19-N20-O21-H26 179°; C18-C19-C22-F23 -55°,0.81
3,C6-C12-C13-O14 -89°; C12-C13-O15-H25 -179°; C16-C18-C19-N20 -79°; C19-N20-O21-H26 179°; C18-C19-C22-F23 -161°,2.13
4,C6-C12-C13-O14 98°; C12-C13-O15-H25 178°; C16-C18-C19-N20 -101°; C19-N20-O21-H26 -177°; C18-C19-C22-F23 52°,2.44

## N#Cc1c(F)c(SCCN)nc(NCc2nnno2)c1C(F)(F)F

conformer,shape,relative energy (kcal/mol)
1,C4-C6-S7-C8 165°; C6-S7-C8-C9 -94°; S7-C8-C9-N10 58°; C8-C9-N10-H29 -77°; N11-C12-N13-C14 6°,0.00
2,C4-C6-S7-C8 173°; C6-S7-C8-C9 -81°; S7-C8-C9-N10 -64°; C8-C9-N10-H29 -173°; N11-C12-N13-C14 11°,0.82
3,C4-C6-S7-C8 179°; C6-S7-C8-C9 161°; S7-C8-C9-N10 56°; C8-C9-N10-H29 -172°; N11-C12-N13-C14 3°,2.38
4,C4-C6-S7-C8 180°; C6-S7-C8-C9 -79°; S7-C8-C9-N10 178°; C8-C9-N10-H29 63°; N11-C12-N13-C14 12°,4.32
5,C4-C6-S7-C8 57°; C6-S7-C8-C9 63°; S7-C8-C9-N10 63°; C8-C9-N10-H29 -62°; N11-C12-N13-C14 14°,4.32

## N#Cc1c(F)cc([C@@H](O)CCO)cc1Cc1nnon1

conformer,shape,relative energy (kcal/mol)
1,C6-C7-C8-O9 160°; C7-C8-O9-H23 85°; C7-C8-C10-C11 -51°; C8-C10-C11-O12 -54°; C10-C11-O12-H28 142°; hydrogen bond O9-H···O12 1.95 Å; hydrogen bond O12-H···N17 2.27 Å,0.00
2,C6-C7-C8-O9 -29°; C7-C8-O9-H23 178°; C7-C8-C10-C11 58°; C8-C10-C11-O12 56°; C10-C11-O12-H28 176°,2.04
3,C6-C7-C8-O9 -17°; C7-C8-O9-H23 165°; C7-C8-C10-C11 174°; C8-C10-C11-O12 62°; C10-C11-O12-H28 76°; hydrogen bond O9-H···O12 1.94 Å,2.24
4,C6-C7-C8-O9 148°; C7-C8-O9-H23 -70°; C7-C8-C10-C11 173°; C8-C10-C11-O12 -63°; C10-C11-O12-H28 177°,3.50
5,C6-C7-C8-O9 159°; C7-C8-O9-H23 -63°; C7-C8-C10-C11 -62°; C8-C10-C11-O12 -70°; C10-C11-O12-H28 41°; hydrogen bond O12-H···O9 2.00 Å,3.78

## N#Cc1c(F)oc(CC(F)(F)F)c1C(=O)O

conformer,shape,relative energy (kcal/mol)
1,O6-C7-C8-C9 81°; C7-C8-C9-F10 180°; C7-C13-C14-O15 -3°; C13-C14-O16-H19 180°,0.00
2,O6-C7-C8-C9 85°; C7-C8-C9-F10 -60°; C7-C13-C14-O15 173°; C13-C14-O16-H19 179°,1.17
3,O6-C7-C8-C9 0°; C7-C8-C9-F10 61°; C7-C13-C14-O15 1°; C13-C14-O16-H19 -180°,2.30
4,O6-C7-C8-C9 0°; C7-C8-C9-F10 -60°; C7-C13-C14-O15 -179°; C13-C14-O16-H19 -180°,3.70
5,O6-C7-C8-C9 82°; C7-C8-C9-F10 -60°; C7-C13-C14-O15 -3°; C13-C14-O16-H19 0°,4.03